Molecules relaxed and distorted: computed positions (Å); atoms in the order of the SMILES, hydrogens last

## C=C(C)[C@H]1C(=O)N[C@@H]1c1ccc([N+](=O)[O-])cc1

65.7 kcal/mol higher:
atom x y z
C1 0.472 2.954 1.691
C2 0.049 2.819 0.319
C3 0.390 3.718 -0.719
C4 -0.737 1.521 0.051
C5 -1.836 1.817 -0.990
O6 -2.795 2.492 -1.074
N7 -1.431 0.786 -1.746
C8 -0.146 0.492 -0.940
C9 0.056 -0.845 -0.423
C10 -1.037 -1.831 -0.317
C11 -0.751 -2.992 0.174
C12 0.540 -3.421 0.668
N13 0.704 -4.660 1.187
O14 -0.287 -5.587 1.240
O15 1.888 -4.993 1.610
C16 1.535 -2.554 0.557
C17 1.324 -1.278 0.028
H18 1.094 3.727 1.887
H19 0.191 2.319 2.445
H20 0.908 3.162 -1.552
H21 1.139 4.459 -0.394
H22 -0.563 4.121 -1.082
H23 -1.130 1.043 1.015
H24 -1.531 0.533 -2.740
H25 0.813 0.896 -1.435
H26 -1.944 -1.512 -0.660
H27 -1.608 -3.828 0.247
H28 2.569 -2.736 0.891
H29 2.126 -0.513 0.052

Relaxed:
atom x y z
C1 0.491 2.970 1.652
C2 0.080 2.752 0.401
C3 0.408 3.679 -0.732
C4 -0.747 1.551 0.074
C5 -1.860 1.730 -0.983
O6 -2.804 2.457 -1.119
N7 -1.332 0.734 -1.763
C8 -0.145 0.514 -0.941
C9 0.063 -0.875 -0.418
C10 -0.993 -1.779 -0.320
C11 -0.793 -3.045 0.214
C12 0.478 -3.385 0.650
N13 0.702 -4.724 1.210
O14 -0.257 -5.479 1.267
O15 1.831 -4.999 1.585
C16 1.550 -2.509 0.568
C17 1.331 -1.250 0.027
H18 1.100 3.828 1.900
H19 0.221 2.299 2.457
H20 0.881 3.146 -1.559
H21 1.082 4.468 -0.407
H22 -0.504 4.134 -1.122
H23 -1.115 1.060 0.974
H24 -1.542 0.464 -2.711
H25 0.771 0.884 -1.402
H26 -1.975 -1.491 -0.666
H27 -1.594 -3.761 0.295
H28 2.521 -2.819 0.916
H29 2.154 -0.553 -0.051

## CC(=O)C[C@H]1C[C@@H]1/C=C/[Si](C)(C)C

18.8 kcal/mol higher:
atom x y z
C1 1.030 3.292 -3.536
C2 1.124 2.398 -2.361
O3 1.358 1.263 -2.379
C4 0.803 3.096 -1.003
C5 0.619 2.149 0.090
C6 -0.057 2.558 1.367
C7 -0.736 1.588 0.471
C8 -0.883 0.125 0.842
C9 -0.149 -0.839 0.447
Si10 -0.357 -2.642 0.922
C11 -1.913 -2.715 2.061
C12 -0.637 -3.621 -0.615
C13 1.145 -3.256 1.875
H14 1.439 2.701 -4.397
H15 -0.055 3.490 -3.789
H16 1.522 4.225 -3.442
H17 -0.068 3.737 -1.137
H18 1.623 3.820 -0.860
H19 1.502 1.448 0.264
H20 -0.484 3.569 1.449
H21 0.291 2.158 2.327
H22 -1.521 1.998 -0.130
H23 -1.800 -0.019 1.469
H24 0.709 -0.571 -0.193
H25 -2.040 -3.793 2.335
H26 -1.779 -2.138 2.990
H27 -2.787 -2.381 1.577
H28 -1.525 -3.319 -1.182
H29 -0.754 -4.714 -0.350
H30 0.215 -3.520 -1.250
H31 1.296 -2.650 2.765
H32 1.996 -3.122 1.243
H33 1.050 -4.263 2.086

Relaxed:
atom x y z
C1 1.005 3.264 -3.566
C2 1.093 2.406 -2.330
O3 1.382 1.232 -2.386
C4 0.808 3.099 -1.012
C5 0.630 2.141 0.127
C6 -0.084 2.575 1.377
C7 -0.730 1.593 0.425
C8 -0.919 0.176 0.823
C9 -0.123 -0.839 0.460
Si10 -0.388 -2.612 0.953
C11 -1.889 -2.747 2.057
C12 -0.641 -3.636 -0.591
C13 1.123 -3.238 1.859
H14 1.419 2.736 -4.418
H15 -0.044 3.499 -3.761
H16 1.524 4.211 -3.417
H17 -0.072 3.737 -1.130
H18 1.645 3.783 -0.827
H19 1.448 1.450 0.268
H20 -0.484 3.579 1.414
H21 0.277 2.188 2.317
H22 -1.544 2.009 -0.160
H23 -1.787 -0.017 1.450
H24 0.714 -0.592 -0.192
H25 -2.056 -3.786 2.346
H26 -1.768 -2.163 2.971
H27 -2.790 -2.396 1.550
H28 -1.532 -3.316 -1.131
H29 -0.752 -4.695 -0.349
H30 0.210 -3.536 -1.266
H31 1.296 -2.670 2.773
H32 2.015 -3.146 1.235
H33 1.012 -4.288 2.130

## O=C(OCCCO)OCc1ccc(F)cc1

Relaxed:
atom x y z
O1 -0.004 -1.093 -1.823
C2 0.568 -0.269 -1.145
O3 1.848 0.063 -1.218
C4 2.629 -0.612 -2.228
C5 3.358 -1.806 -1.653
C6 2.441 -2.921 -1.175
O7 1.621 -3.428 -2.206
O8 -0.001 0.462 -0.193
C9 -1.411 0.197 -0.010
C10 -1.905 1.113 1.062
C11 -2.282 2.418 0.753
C12 -2.720 3.287 1.743
C13 -2.775 2.822 3.046
F14 -3.201 3.653 4.009
C15 -2.412 1.535 3.391
C16 -1.974 0.681 2.384
H17 3.330 0.141 -2.576
H18 1.976 -0.902 -3.047
H19 3.995 -1.478 -0.828
H20 4.007 -2.198 -2.439
H21 3.048 -3.752 -0.818
H22 1.836 -2.577 -0.329
H23 0.894 -2.805 -2.313
H24 -1.919 0.371 -0.956
H25 -1.537 -0.849 0.262
H26 -2.231 2.759 -0.272
H27 -3.017 4.301 1.522
H28 -2.475 1.217 4.421
H29 -1.683 -0.331 2.633

107.3 kcal/mol higher:
atom x y z
O1 -0.009 -1.145 -1.885
C2 0.617 -0.224 -1.233
O3 1.798 0.114 -1.180
C4 2.606 -0.787 -2.152
C5 3.446 -1.721 -1.563
C6 2.386 -2.924 -1.152
O7 1.504 -3.407 -2.059
O8 -0.102 0.490 -0.207
C9 -1.459 0.199 -0.039
C10 -1.877 1.095 1.029
C11 -2.245 2.421 0.795
C12 -2.668 3.349 1.768
C13 -2.640 2.887 3.156
F14 -3.183 3.751 3.960
C15 -2.389 1.464 3.385
C16 -1.928 0.760 2.394
H17 3.374 0.173 -2.520
H18 1.992 -0.822 -3.086
H19 4.019 -1.418 -0.774
H20 3.972 -2.167 -2.305
H21 2.977 -3.824 -0.763
H22 1.821 -2.600 -0.331
H23 0.890 -2.738 -2.267
H24 -1.915 0.435 -0.945
H25 -1.453 -0.767 0.414
H26 -2.119 2.750 -0.300
H27 -3.080 4.161 1.554
H28 -2.376 1.117 4.409
H29 -1.639 -0.296 2.593